Reaction energies, computed (gas phase, 298.15 K, from a machine-learned potential, ±4 kJ/mol)

reaction	ΔH (kJ/mol)	ΔG (kJ/mol)
COC(=O)COc1cccc(C(F)(F)F)c1Cl + Cl → COC(=O)COc1cccc(C(F)(F)F)c1 + ClCl	99.6	96.0
COC(=O)COc1cccc(C)c1 + FC(F)F → COC(=O)COc1cccc(C(F)(F)F)c1 + C	-22.5	-11.3